## Heats of reaction (computed, gas phase, 298.15 K, ±3 kJ/mol)

| reaction | type | reaction enthalpy (kJ/mol) | Gibbs energy of reaction (kJ/mol) |
| --- | --- | --- | --- |
| C=CCC(Cl)=NO + water (O) → CC(O)CC(Cl)=NO | addition of water to the C=C bond | -57 | -9 |
| C=CCC(Cl)=NO + chlorine (ClCl) → C=CC(Cl)C(Cl)=NO + hydrogen chloride (Cl) | chlorination of a saturated carbon | -111 | -108 |
| C=CCC(Cl)=NO + water (O) → OCCCC(Cl)=NO | addition of water to the C=C bond | -44 | 6 |
| C=CCC(Cl)=NO + hydrogen bromide (Br) → ON=C(Cl)CCCBr | addition of hydrogen bromide to the C=C bond | -73 | -27 |
| FC(F)Cn1ccnc1 + nitric acid (O[N+](=O)[O-]) → O=[N+]([O-])c1nccn1CC(F)F + water (O) | nitration of the aromatic ring with nitric acid | -104 | -96 |
| FC(F)Cn1ccnc1 + methane (C) → CCn1ccnc1 + FCF | exchange of groups with methane | 26 | 18 |
| FC(F)Cn1ccnc1 + chlorine (ClCl) → FC(F)Cn1cnc(Cl)c1 + hydrogen chloride (Cl) | chlorination of the aromatic ring | -115 | -113 |
| FC(F)Cn1ccnc1 + chlorine (ClCl) → FC(F)(Cl)Cn1ccnc1 + hydrogen chloride (Cl) | chlorination of a saturated carbon | -122 | -118 |
| COc1cccc2cc(C)[nH]c12 + chlorine (ClCl) → Cc1cc2cccc(OCCl)c2[nH]1 + hydrogen chloride (Cl) | chlorination of a saturated carbon | -125 | -122 |
| COc1cccc2cc(C)[nH]c12 + nitric acid (O[N+](=O)[O-]) → COc1ccc([N+](=O)[O-])c2cc(C)[nH]c12 + water (O) | nitration of the aromatic ring with nitric acid | -139 | -132 |
| COc1cccc2cc(C)[nH]c12 + nitric acid (O[N+](=O)[O-]) → COc1cc([N+](=O)[O-])cc2cc(C)[nH]c12 + water (O) | nitration of the aromatic ring with nitric acid | -140 | -134 |
| COc1cccc2cc(C)[nH]c12 + chlorine (ClCl) → COc1cccc2c(Cl)c(C)[nH]c12 + hydrogen chloride (Cl) | chlorination of the aromatic ring | -119 | -118 |
| c1cc2n[nH]cc2cn1 + chlorine (ClCl) → Clc1nccc2n[nH]cc12 + hydrogen chloride (Cl) | chlorination of the aromatic ring | -135 | -133 |
| c1cc2n[nH]cc2cn1 + nitric acid (O[N+](=O)[O-]) → O=[N+]([O-])c1nccc2n[nH]cc12 + water (O) | nitration of the aromatic ring with nitric acid | -127 | -121 |
| c1cc2n[nH]cc2cn1 + chlorine (ClCl) → Clc1cncc2c[nH]nc12 + hydrogen chloride (Cl) | chlorination of the aromatic ring | -115 | -114 |
| c1cc2n[nH]cc2cn1 + nitric acid (O[N+](=O)[O-]) → O=[N+]([O-])c1cncc2c[nH]nc12 + water (O) | nitration of the aromatic ring with nitric acid | -104 | -98 |
| CC(C)CC(=O)NCF + chlorine (ClCl) → CC(C)(Cl)CC(=O)NCF + hydrogen chloride (Cl) | chlorination of a saturated carbon | -138 | -134 |
| CC(C)CC(=O)NCF + methane (C) → ethane (CC) + CCCC(=O)NCF | exchange of groups with methane | 14 | 9 |
| CC(C)CC(=O)NCF + water (O) → CC(C)CC(=O)O + NCF | hydrolysis of the C(=O)-N bond | -1 | -6 |
| CC(C)CC(=O)NCF + chlorine (ClCl) → CC(CCl)CC(=O)NCF + hydrogen chloride (Cl) | chlorination of a saturated carbon | -121 | -118 |
| CCN=CCC(=O)O → CC=NCC + carbon dioxide (O=C=O) | loss of carbon dioxide | -29 | -75 |
| CCN=CCC(=O)O + hydrogen ([H][H]) → CCNCCC(=O)O | hydrogenation of the C=N bond | -88 | -50 |
| CCN=CCC(=O)O + chlorine (ClCl) → CCN=CC(Cl)C(=O)O + hydrogen chloride (Cl) | chlorination of a saturated carbon | -96 | -94 |
| CCN=CCC(=O)O + methane (C) → CCC=NCC + formic acid (O=CO) | exchange of groups with methane | 41 | 31 |
| COC(Br)NC(=O)c1ccccc1 + hydrogen chloride (Cl) → COC(Cl)NC(=O)c1ccccc1 + hydrogen bromide (Br) | exchange of bromine for chlorine | 7 | 7 |
| COC(Br)NC(=O)c1ccccc1 + nitric acid (O[N+](=O)[O-]) → COC(Br)NC(=O)c1ccc([N+](=O)[O-])cc1 + water (O) | nitration of the aromatic ring with nitric acid | -121 | -115 |
| COC(Br)NC(=O)c1ccccc1 + nitric acid (O[N+](=O)[O-]) → COC(Br)NC(=O)c1ccccc1[N+](=O)[O-] + water (O) | nitration of the aromatic ring with nitric acid | -99 | -92 |
| COC(Br)NC(=O)c1ccccc1 + chlorine (ClCl) → COC(Cl)(Br)NC(=O)c1ccccc1 + hydrogen chloride (Cl) | chlorination of a saturated carbon | -95 | -91 |
| FC(F)(F)CC=Cc1cccc(Cl)c1 + hydrogen ([H][H]) → FC(F)(F)CCCc1cccc(Cl)c1 | hydrogenation of the C=C bond | -115 | -76 |
| FC(F)(F)CC=Cc1cccc(Cl)c1 + nitric acid (O[N+](=O)[O-]) → O=[N+]([O-])c1ccc(C=CCC(F)(F)F)cc1Cl + water (O) | nitration of the aromatic ring with nitric acid | -96 | -89 |
| FC(F)(F)CC=Cc1cccc(Cl)c1 + hydrogen bromide (Br) → FC(F)(F)CCC(Br)c1cccc(Cl)c1 | addition of hydrogen bromide to the C=C bond | -60 | -12 |
| FC(F)(F)CC=Cc1cccc(Cl)c1 + hydrogen chloride (Cl) → FC(F)(F)CC(Cl)Cc1cccc(Cl)c1 | addition of hydrogen chloride to the C=C bond | -48 | 1 |
| Nc1cccc2cc(C3CC3)[nH]c12 + nitric acid (O[N+](=O)[O-]) → Nc1c([N+](=O)[O-])ccc2cc(C3CC3)[nH]c12 + water (O) | nitration of the aromatic ring with nitric acid | -144 | -136 |
| Nc1cccc2cc(C3CC3)[nH]c12 + chlorine (ClCl) → Nc1cccc2cc(C3CC3Cl)[nH]c12 + hydrogen chloride (Cl) | chlorination of a saturated carbon | -119 | -117 |
| Nc1cccc2cc(C3CC3)[nH]c12 + chlorine (ClCl) → Nc1c(Cl)ccc2cc(C3CC3)[nH]c12 + hydrogen chloride (Cl) | chlorination of the aromatic ring | -129 | -126 |
| Nc1cccc2cc(C3CC3)[nH]c12 + nitric acid (O[N+](=O)[O-]) → Nc1cccc2c([N+](=O)[O-])c(C3CC3)[nH]c12 + water (O) | nitration of the aromatic ring with nitric acid | -132 | -125 |
| COc1[nH]ccc1NO + chlorine (ClCl) → COc1[nH]cc(Cl)c1NO + hydrogen chloride (Cl) | chlorination of the aromatic ring | -116 | -114 |
| COc1[nH]ccc1NO + chlorine (ClCl) → ONc1cc[nH]c1OCCl + hydrogen chloride (Cl) | chlorination of a saturated carbon | -133 | -127 |
| COc1[nH]ccc1NO + chlorine (ClCl) → COc1[nH]c(Cl)cc1NO + hydrogen chloride (Cl) | chlorination of the aromatic ring | -111 | -110 |
| COc1[nH]ccc1NO + nitric acid (O[N+](=O)[O-]) → COc1[nH]cc([N+](=O)[O-])c1NO + water (O) | nitration of the aromatic ring with nitric acid | -135 | -126 |
| CSCC(C(=O)O)S(C)=O + methane (C) → CCSC + CS(=O)CC(=O)O | exchange of groups with methane | 19 | 7 |
| CSCC(C(=O)O)S(C)=O + methylamine (CN) → CNC(=O)C(CSC)S(C)=O + water (O) | condensation of the acid with methylamine | -36 | -36 |
| CSCC(C(=O)O)S(C)=O + hydrogen peroxide (OO) → CS(=O)CC(C(=O)O)S(C)=O + water (O) | oxidation of the sulfur atom with hydrogen peroxide | -226 | -218 |
| CSCC(C(=O)O)S(C)=O + chlorine (ClCl) → CSC(Cl)C(C(=O)O)S(C)=O + hydrogen chloride (Cl) | chlorination of a saturated carbon | -97 | -99 |
| Cc1ccc(CCCN)cc1 + chlorine (ClCl) → Cc1ccc(CC(Cl)CN)cc1 + hydrogen chloride (Cl) | chlorination of a saturated carbon | -137 | -134 |
| Cc1ccc(CCCN)cc1 + methane (C) → CCCN + Cc1ccc(C)cc1 | exchange of groups with methane | 14 | 3 |
| Cc1ccc(CCCN)cc1 + nitric acid (O[N+](=O)[O-]) → Cc1ccc(CCCN)c([N+](=O)[O-])c1 + water (O) | nitration of the aromatic ring with nitric acid | -122 | -115 |
| Cc1ccc(CCCN)cc1 + chlorine (ClCl) → Cc1ccc(CCC(N)Cl)cc1 + hydrogen chloride (Cl) | chlorination of a saturated carbon | -155 | -151 |